Calculated geometry and vibrations (gas phase, Å, at the energy minimum)

CC(C)(C)N[C@H](CF)C(=O)O, C7H14FNO2:

Harmonic vibrations (cm^-1): 41, 59, 101, 121, 155, 201, 215, 254, 275, 290, 315, 324, 365, 398, 416, 461, 520, 573, 661, 729, 762, 814, 888, 898, 935, 943, 954, 964, 1002, 1048, 1059, 1068, 1136, 1165, 1234, 1252, 1260, 1278, 1284, 1306, 1369, 1409, 1410, 1422, 1434, 1443, 1484, 1487, 1492, 1492, 1514, 1518, 1523, 1534, 1840, 3032, 3035, 3041, 3061, 3075, 3108, 3114, 3115, 3119, 3123, 3129, 3146, 3446, 3513
Zero-point energy: 134.6 kcal/mol
Entropy at 298.15 K (vibrations below 60 cm^-1 counted as 60): 454.8 J/(mol K)
Rotational constants (GHz): 1.287, 0.874, 0.636

25
CC(C)(C)N[C@H](CF)C(=O)O
N 0.336 -0.030 -0.624
H 1.038 -2.304 -1.860
H -1.519 1.924 1.448
H -1.755 0.207 1.156
C -1.362 1.127 0.722
C -0.127 -1.373 -0.296
H -0.278 -1.530 0.773
C 0.124 1.018 0.403
O -1.765 -0.808 -1.957
H 0.046 2.553 -1.116
C 0.860 -2.412 -0.789
H 0.597 -0.193 2.159
H 1.328 -0.065 -0.826
H -1.045 -0.142 -1.913
H 1.669 2.246 -0.485
H 0.791 1.540 2.392
H -1.939 1.358 -0.172
H 1.983 0.637 1.450
H 0.497 -3.412 -0.569
C 0.920 0.728 1.676
C -1.461 -1.674 -0.991
O -2.133 -2.629 -0.714
C 0.614 2.320 -0.216
F 2.075 -2.226 -0.143
H 0.504 3.142 0.490

CC(C)[C@H](N[N+](=O)[O-])C(=O)O, C5H10N2O4:

Harmonic vibrations (cm^-1): 40, 61, 70, 92, 142, 169, 224, 254, 268, 282, 347, 401, 433, 511, 574, 597, 653, 667, 732, 773, 806, 872, 914, 940, 982, 1018, 1023, 1082, 1153, 1162, 1213, 1226, 1278, 1317, 1366, 1370, 1388, 1407, 1414, 1432, 1470, 1494, 1504, 1516, 1524, 1672, 1820, 3034, 3042, 3062, 3108, 3120, 3122, 3124, 3126, 3562, 3766
Zero-point energy: 105.4 kcal/mol
Entropy at 298.15 K (vibrations below 60 cm^-1 counted as 60): 448.8 J/(mol K)
Rotational constants (GHz): 1.357, 0.911, 0.706

21
CC(C)[C@H](N[N+](=O)[O-])C(=O)O
H 0.782 -0.890 1.141
C -1.413 0.286 -1.279
H 2.269 -1.947 -1.779
O 1.636 -1.853 -1.056
N 0.592 1.118 0.715
C -1.869 -0.538 1.055
H -1.553 -1.219 1.845
C 0.512 -0.265 0.294
O 2.055 2.674 1.286
H -1.902 0.469 1.468
H -0.884 -1.632 -0.497
O 2.435 0.616 1.875
C 1.499 -0.537 -0.828
H -2.376 -0.072 -1.639
N 1.793 1.489 1.323
H -0.721 0.294 -2.121
O 2.071 0.313 -1.454
H -2.877 -0.815 0.751
H 0.434 1.798 -0.018
C -0.925 -0.602 -0.138
H -1.558 1.314 -0.944

CC(C)N[C@H](Br)C(=O)O, C5H10BrNO2:

Harmonic vibrations (cm^-1): 49, 74, 98, 121, 142, 232, 239, 292, 292, 333, 414, 441, 492, 563, 611, 656, 734, 774, 852, 939, 949, 975, 1002, 1120, 1146, 1183, 1194, 1221, 1290, 1321, 1374, 1384, 1406, 1424, 1434, 1493, 1497, 1509, 1521, 1552, 1822, 2995, 3038, 3040, 3114, 3118, 3124, 3130, 3188, 3534, 3773
Zero-point energy: 97.5 kcal/mol
Entropy at 298.15 K (vibrations below 60 cm^-1 counted as 60): 432.2 J/(mol K)
Rotational constants (GHz): 1.312, 0.797, 0.596

19
CC(C)N[C@H](Br)C(=O)O
C 1.149 -2.097 0.260
H -0.266 -1.035 1.473
C -0.853 0.979 -0.298
C 0.489 -0.807 0.711
Br -2.353 0.956 1.130
H 2.224 0.461 0.550
O -2.022 0.497 -2.328
H 1.928 -1.888 -0.474
H 1.599 -2.607 1.110
H -2.315 2.770 -2.486
H -0.250 1.798 0.068
C -1.619 1.319 -1.550
N -0.176 -0.212 -0.446
C 1.499 0.158 1.306
H 1.019 1.048 1.713
H -0.721 -0.876 -0.983
H 2.030 -0.328 2.123
O -1.784 2.639 -1.690
H 0.422 -2.772 -0.191

CC(C)N[C@H](C(=O)O)C(F)F, C6H11F2NO2:

Harmonic vibrations (cm^-1): 29, 62, 72, 91, 139, 179, 228, 241, 260, 328, 338, 382, 421, 465, 521, 558, 596, 703, 766, 792, 872, 899, 938, 949, 962, 972, 1014, 1099, 1135, 1163, 1182, 1212, 1214, 1247, 1275, 1328, 1374, 1385, 1397, 1411, 1418, 1427, 1448, 1488, 1493, 1509, 1515, 1523, 1842, 3005, 3037, 3039, 3084, 3112, 3116, 3123, 3131, 3148, 3456, 3518
Zero-point energy: 112.4 kcal/mol
Entropy at 298.15 K (vibrations below 60 cm^-1 counted as 60): 451.1 J/(mol K)
Rotational constants (GHz): 1.269, 0.857, 0.625

22
CC(C)N[C@H](C(=O)O)C(F)F
C 2.170 1.096 -0.129
C -2.325 0.860 -0.311
H -2.119 1.925 -0.205
C -1.359 -1.391 -0.823
H -2.052 -1.544 -1.649
H -3.070 0.737 -1.095
H -0.460 -1.969 -1.036
C -1.064 0.089 -0.653
H -1.810 -1.788 0.087
H 1.312 -0.731 -0.731
N -0.100 0.283 0.444
H -2.746 0.493 0.625
H -0.125 1.247 0.753
O 3.046 -1.225 1.309
F 2.028 2.008 0.873
C 1.886 -0.916 1.294
H -0.650 0.484 -1.588
H 0.169 -0.841 1.939
H 3.220 0.829 -0.210
F 1.769 1.711 -1.272
C 1.274 -0.092 0.152
O 1.008 -1.264 2.227